Conformers, calculated (gas phase, atoms numbered as in the SMILES, hydrogens last, machine-learned potential, ±0.004 eV)

CS(=O)(=O)[C@]12CCCC[C@]1(SC1CCSCC1)C[C@H]1NCC[C@H]12

conformer: shape | relative energy (eV)
1: C1-S2-C5-C6 -52°; C9-C10-S11-C12 -97°; C10-S11-C12-C13 -172°; S2 on C5 axial; C23 on C5 equatorial; S11 on C10 axial; C18 on C10 equatorial; S11 on C12 axial | 0.000
2: C1-S2-C5-C6 -51°; C9-C10-S11-C12 -100°; C10-S11-C12-C13 65° | 0.178
3: C1-S2-C5-C6 -52°; C9-C10-S11-C12 -73°; C10-S11-C12-C13 -105° | 0.205
4: C1-S2-C5-C6 -52°; C9-C10-S11-C12 -95°; C10-S11-C12-C13 67° | 0.232
5: C1-S2-C5-C6 -51°; C9-C10-S11-C12 -72°; C10-S11-C12-C13 -108° | 0.241

CS(=O)(=O)[C@]12CCCC[C@]1(SC1CCSCC1)C[C@@H]1NCC[C@@H]12

1: C1-S2-C5-C6 -45°; C9-C10-S11-C12 -94°; C10-S11-C12-C13 -172°; S2 on C5 axial; C23 on C5 equatorial; S11 on C10 axial; C18 on C10 equatorial; S11 on C12 equatorial; hydrogen bond N20-H···O3 2.21 Å | 0.000
2: C1-S2-C5-C6 -44°; C9-C10-S11-C12 -40°; C10-S11-C12-C13 -65°; S2 on C5 axial; C23 on C5 equatorial; S11 on C10 axial; C18 on C10 equatorial; S11 on C12 equatorial; hydrogen bond N20-H···O3 2.16 Å | 0.008
3: C1-S2-C5-C6 -173°; C9-C10-S11-C12 -40°; C10-S11-C12-C13 -65°; S2 on C5 axial; C23 on C5 equatorial; S11 on C10 axial; C18 on C10 equatorial; S11 on C12 equatorial | 0.115
4: C1-S2-C5-C6 -47°; C9-C10-S11-C12 40°; C10-S11-C12-C13 -91°; hydrogen bond N20-H···O3 2.21 Å | 0.211
5: C1-S2-C5-C6 -46°; C9-C10-S11-C12 -97°; C10-S11-C12-C13 66°; hydrogen bond N20-H···O4 2.20 Å | 0.225

CS(=O)(=O)[C@]12CCCC[C@@]1(SC1CCSCC1)C[C@H]1NCC[C@H]12

1: C1-S2-C5-C6 -157°; C9-C10-S11-C12 56°; C10-S11-C12-C13 -102°; S2 on C5 axial; C23 on C5 equatorial; S11 on C10 equatorial; C18 on C10 axial; S11 on C12 axial | 0.000
2: C1-S2-C5-C6 -155°; C9-C10-S11-C12 -34°; C10-S11-C12-C13 -152° | 0.209
3: C1-S2-C5-C6 -44°; C9-C10-S11-C12 56°; C10-S11-C12-C13 -100° | 0.242
4: C1-S2-C5-C6 -48°; C9-C10-S11-C12 -46°; C10-S11-C12-C13 92° | 0.255
5: C1-S2-C5-C6 54°; C9-C10-S11-C12 70°; C10-S11-C12-C13 107° | 0.306

CC#CC/C(O)=C/c1ccncc1

1: C3-C4-C5-O6 -40°; C4-C5-O6-H19 19°; C5-C7-C8-C9 -1° | 0.000
2: C3-C4-C5-O6 -41°; C4-C5-O6-H19 19°; C5-C7-C8-C9 -3° | 0.001
3: C3-C4-C5-O6 -178°; C4-C5-O6-H19 -173°; C5-C7-C8-C9 -141° | 0.016
4: C3-C4-C5-O6 -66°; C4-C5-O6-H19 171°; C5-C7-C8-C9 -39° | 0.079
5: C3-C4-C5-O6 180°; C4-C5-O6-H19 0°; C5-C7-C8-C9 1° | 0.084

CSCNC(=O)OCc1ccccc1

1: C1-S2-C3-N4 -64°; S2-C3-N4-C5 97°; C3-N4-C5-O6 14°; N4-C5-O7-C8 172°; C5-O7-C8-C9 -81° | 0.000
2: C1-S2-C3-N4 -66°; S2-C3-N4-C5 100°; C3-N4-C5-O6 11°; N4-C5-O7-C8 -174°; C5-O7-C8-C9 84° | 0.033
3: C1-S2-C3-N4 65°; S2-C3-N4-C5 -102°; C3-N4-C5-O6 -12°; N4-C5-O7-C8 173°; C5-O7-C8-C9 -87° | 0.033
4: C1-S2-C3-N4 65°; S2-C3-N4-C5 -100°; C3-N4-C5-O6 -12°; N4-C5-O7-C8 177°; C5-O7-C8-C9 180° | 0.067

CC#CCc1cccc(-c2ccco2)c1

1: C3-C4-C5-C6 180°; C8-C9-C10-C11 179° | 0.000
2: C3-C4-C5-C6 -165°; C8-C9-C10-C11 -174° | 0.004
3: C3-C4-C5-C6 -2°; C8-C9-C10-C11 -5° | 0.009
4: C3-C4-C5-C6 78°; C8-C9-C10-C11 179° | 0.034
5: C3-C4-C5-C6 -103°; C8-C9-C10-C11 -2° | 0.034